Geometry and vibrations, calculated (isolated molecules, Å, at the energy minimum)

c1ccc(Oc2nccnn2)nc1, C8H6N4O

Vibrational wavenumbers, cm⁻¹: 23, 59, 84, 180, 229, 341, 395, 416, 424, 504, 538, 614, 636, 650, 680, 750, 794, 806, 853, 882, 894, 927, 982, 999, 1009, 1012, 1038, 1064, 1071, 1115, 1118, 1159, 1182, 1272, 1287, 1325, 1345, 1394, 1450, 1475, 1507, 1575, 1596, 1629, 1646, 3185, 3186, 3200, 3219, 3220, 3228
Zero-point energy: 360 kJ/mol
Entropy at 298.15 K (vibrations below 60 cm^-1 counted as 60): 410.2 J/(mol K)
Rotational constants (GHz): 2.477, 0.483, 0.453

19
c1ccc(Oc2nccnn2)nc1
C 1.250 2.230 -2.124
C 0.026 2.739 -1.701
C -0.843 1.914 -1.008
C -0.428 0.609 -0.782
O -1.318 -0.240 -0.155
C -0.831 -1.032 0.822
N -1.435 -2.211 0.935
C -0.961 -2.959 1.918
C 0.078 -2.507 2.728
N 0.600 -1.297 2.568
N 0.128 -0.530 1.593
N 0.713 0.091 -1.183
C 1.545 0.905 -1.841
H 1.959 2.842 -2.659
H -0.242 3.767 -1.901
H -1.802 2.249 -0.645
H -1.412 -3.931 2.065
H 0.491 -3.105 3.525
H 2.482 0.465 -2.156

C=C(Cl)CO/C=C\[Si](C)(C)C, C8H15ClOSi

Vibrational wavenumbers, cm⁻¹: 29, 38, 51, 83, 94, 153, 165, 169, 176, 183, 212, 219, 225, 257, 316, 372, 412, 419, 453, 596, 664, 678, 696, 703, 712, 719, 734, 748, 774, 793, 864, 865, 877, 912, 937, 952, 979, 1062, 1135, 1182, 1230, 1282, 1285, 1293, 1319, 1390, 1412, 1425, 1457, 1462, 1464, 1468, 1472, 1481, 1494, 1655, 1694, 3025, 3026, 3027, 3027, 3104, 3106, 3109, 3110, 3111, 3115, 3119, 3132, 3166, 3169, 3270
Zero-point energy: 553 kJ/mol
Entropy at 298.15 K (vibrations below 60 cm^-1 counted as 60): 517.8 J/(mol K)
Rotational constants (GHz): 2.011, 0.318, 0.309

26
C=C(Cl)CO/C=C\[Si](C)(C)C
C 0.115 -0.526 -3.192
C 0.610 0.699 -3.315
Cl 1.029 1.361 -4.864
C 0.880 1.665 -2.199
O 0.530 1.141 -0.938
C -0.800 1.210 -0.630
C -1.296 0.584 0.439
Si -0.295 -0.478 1.601
C 0.473 -1.902 0.666
C 1.052 0.539 2.399
C -1.460 -1.132 2.906
H -0.045 -1.153 -4.055
H -0.130 -0.902 -2.210
H 0.345 2.601 -2.392
H 1.944 1.892 -2.164
H -1.389 1.818 -1.312
H -2.357 0.736 0.602
H 1.158 -1.536 -0.100
H 1.039 -2.546 1.342
H -0.288 -2.515 0.180
H 1.713 0.957 1.640
H 0.630 1.366 2.972
H 1.652 -0.070 3.078
H -2.259 -1.726 2.461
H -1.920 -0.316 3.465
H -0.931 -1.766 3.619